**Deprotonation enthalpies, computed (gas phase, 298.15 K, ±2 kJ/mol)**

**COCOC(=O)C(N)N**

| ion formed | atom | deprotonation enthalpy (kJ/mol) |
| --- | --- | --- |
| COCOC(=O)[C-](N)N | C | 1542 |
| COCOC(=O)C([NH-])N | N | 1575 |

**COCOC(=O)C(N)S**

| ion formed | atom | deprotonation enthalpy (kJ/mol) |
| --- | --- | --- |
| COCOC(=O)C(N)[S-] | S | 1414 |
| COCOC(=O)[C-](N)S | C | 1491 |

**CSC(N)C(=O)OCO**

| ion formed | atom | deprotonation enthalpy (kJ/mol) |
| --- | --- | --- |
| CS[C-](N)C(=O)OCO | C | 1484 |

**CSCOC(=O)C(N)F**

| ion formed | atom | deprotonation enthalpy (kJ/mol) |
| --- | --- | --- |
| CSCOC(=O)[C-](N)F | C | 1542 |

**CSCOC(=O)C(N)N**

| ion formed | atom | deprotonation enthalpy (kJ/mol) |
| --- | --- | --- |
| CSCOC(=O)[C-](N)N | C | 1530 |
| CSCOC(=O)C([NH-])N | N | 1567 |

**CSCOC(=O)C(N)S**

| ion formed | atom | deprotonation enthalpy (kJ/mol) |
| --- | --- | --- |
| CSCOC(=O)C(N)[S-] | S | 1411 |
| CSCOC(=O)[C-](N)S | C | 1499 |

**N#CC(N)C(=O)OCN**

| ion formed | atom | deprotonation enthalpy (kJ/mol) |
| --- | --- | --- |
| N#C[C-](N)C(=O)OCN | C | 1414 |
| N#CC([NH-])C(=O)OCN | N | 1548 |

**N#CC(N)C(=O)OCS**

| ion formed | atom | deprotonation enthalpy (kJ/mol) |
| --- | --- | --- |
| N#C[C-](N)C(=O)OCS | C | 1400 |
| N#CC(N)C(=O)OC[S-] | S | 1409 |
| N#CC([NH-])C(=O)OCS | N | 1535 |